Enthalpies of isomers, computed (gas phase, 298.15 K):

C11H14O3S (±3 kJ/mol):

| isomer | ΔH relative to the lowest isomer listed (kJ/mol) |
| --- | --- |
| COc1ccc([C@@H](O)C(=O)CSC)cc1 | 0 |
| Cc1ccc([C@@H](O)C(=O)C[S@@](C)=O)cc1 | 3 |

C13H17N (±1 kJ/mol):

| isomer | ΔH relative to the lowest isomer listed (kJ/mol) |
| --- | --- |
| C=C[C@@H](CC)N/C=C\c1ccccc1 | 0 |
| C=C[C@@H](CC)N/C=C/c1ccccc1 | 3 |

C12H16O2Si (±1 kJ/mol):

| isomer | ΔH relative to the lowest isomer listed (kJ/mol) |
| --- | --- |
| COc1ccc([C@@H]2CC[C@H]([SiH3])C2=O)cc1 | 0 |
| COc1ccc([C@@H]2CC[C@@H]([SiH3])C2=O)cc1 | 4 |

C13H15ClF3N3O3S (±1.4 kJ/mol):

| isomer | ΔH relative to the lowest isomer listed (kJ/mol) |
| --- | --- |
| COCO[C@@H]1C[C@@H](Cl)[C@H](NC(=O)Nc2cncc(C(F)(F)F)c2)S1 | 0 |
| COCO[C@@H]1C[C@H](Cl)[C@H](NC(=O)Nc2cncc(C(F)(F)F)c2)S1 | 4 |
| COCO[C@@H]1C[C@@H](Cl)[C@@H](NC(=O)Nc2cncc(C(F)(F)F)c2)S1 | 8 |
| COCO[C@@H]1C[C@H](Cl)[C@@H](NC(=O)Nc2cncc(C(F)(F)F)c2)S1 | 10 |

C8H13ClO3 (±2 kJ/mol):

| isomer | ΔH relative to the lowest isomer listed (kJ/mol) |
| --- | --- |
| CC(=O)CCC[C@@H](Cl)CC(=O)O | 0 |
| CC(C)CC(=O)OC(=O)CCCl | 15 |
| CC(=O)CCC(=O)O[C@@H](C)CCl | 22 |
| CC(C)(C)CC(=O)OC(=O)CCl | 25 |
| CC(=O)C[C@@H](C)OC(=O)CCCl | 28 |
| COC(=O)CC[C@@H](Cl)CC(C)=O | 35 |
| C=C[C@@H](CCl)OC(=O)CCCO | 121 |
| C[C@@H](CCCl)OC(=O)C[C@@H]1CO1 | 151 |

C10H19NO2 (±2 kJ/mol):

| isomer | ΔH relative to the lowest isomer listed (kJ/mol) |
| --- | --- |
| CC(C)(C)[C@@H]1CCC[C@@H](C(=O)O)N1 | 0 |
| CC(=O)N[C@@H]1CCC[C@H](C(C)C)O1 | 14 |
| CC(=O)N[C@@H]1CO[C@H](C(C)(C)C)C1 | 35 |
| CC(=O)N1CCO[C@@H](C(C)(C)C)C1 | 59 |
| C[C@@H]1CC[C@H](CO)CCN(C=O)C1 | 81 |

C8H14O3 (±0.9 kJ/mol):

| isomer | ΔH relative to the lowest isomer listed (kJ/mol) |
| --- | --- |
| O[C@@H]([C@H](O)CC1CC1)[C@@H]1CO1 | 0 |
| O[C@@H]([C@@H]1CO1)[C@@H](O)CC1CC1 | 1 |
| O[C@H]([C@@H]1CO1)[C@@H](O)CC1CC1 | 1 |
| O[C@@H]([C@@H](O)CC1CC1)[C@H]1CO1 | 1 |

C6H8ClNO (±0.8 kJ/mol):

| isomer | ΔH relative to the lowest isomer listed (kJ/mol) |
| --- | --- |
| C#CC/C(=N\CCl)OC | 0 |
| C#CC/C(=N/CCl)OC | 20 |